## Isomers, calculated (gas phase, 298.15 K, ±0.9 kJ/mol)

### C18H21NO3S

isomer: relative enthalpy (kJ/mol)
Cc1cccc(C(=O)[C@@H]2c3sncc3C[C@@H](CCO)C[C@H]2O)c1: 0.0
Cc1cccc(C(=O)[C@@H]2c3sncc3C[C@@H](CCO)C[C@@H]2O)c1: 2.1
Cc1cccc(C(=O)[C@@H]2c3sncc3C[C@H](CCO)C[C@H]2O)c1: 4.1
Cc1cccc(C(=O)[C@@H]2c3sncc3C[C@H](CCO)C[C@@H]2O)c1: 4.3

### C7H13NO2

CC(=O)OC/C=C/N(C)C: 0.0
CC(=O)OC/C=C\N(C)C: 19.9

### C6H9BrOS

C=C[C@@H](OC)S/C=C\Br: 0.0
C=C[C@@H](OC)S/C=C/Br: 6.2

### C11H14FN

CN(C)C/C=C/c1cccc(F)c1: 0.0
CN(C)C/C=C\c1cccc(F)c1: 6.6